# Geometry of CC(C)(C)[C@H]1CCC[C@@H](C(=O)O)N1, C10H19NO2 (computed, gas phase, Å, at the energy minimum)

Rotational constants (GHz): 1.330, 0.503, 0.405

32
CC(C)(C)[C@H]1CCC[C@@H](C(=O)O)N1 C10H19NO2
H -5.036 0.138 0.739
H -1.632 1.571 1.819
H 0.469 -1.419 0.273
H -1.220 -0.293 -1.166
H 3.440 -0.581 -1.667
O -3.538 0.081 -0.959
H 0.463 1.734 -1.781
H 0.914 1.471 1.104
H -0.046 -0.596 -2.739
C 0.448 -0.335 0.047
C 2.795 -0.611 -0.788
H 0.777 -2.007 -2.055
H -2.264 0.246 2.803
H 1.626 -0.916 -3.152
C -3.258 -0.014 0.207
C 1.393 -0.124 -1.155
H 1.916 1.962 -0.805
C -1.868 -0.259 0.744
H 2.063 1.441 -2.480
H -0.090 -0.897 2.740
C -1.548 0.502 2.023
H 3.253 0.012 -0.022
C -0.126 0.157 2.449
H 1.859 0.077 1.629
C 0.867 0.401 1.317
N -0.909 0.089 -0.283
H 2.772 -1.641 -0.424
O -4.185 0.032 1.183
C 1.458 1.343 -1.577
H 0.155 0.737 3.329
H -1.845 -1.339 0.987
C 0.900 -0.960 -2.339